# Computed reaction energies (gas phase, 298.15 K, ±0.5 to 1.1 kcal/mol)

reaction: type | reaction enthalpy (kcal/mol)
CC(=O)OC(C)CCC(N)=O + chlorine (ClCl) → CC(=O)OC(C)CC(Cl)C(N)=O + hydrogen chloride (Cl): chlorination of a saturated carbon | -26.5
CC(=O)OC(C)CCC(N)=O + water (O) → acetic acid (CC(=O)O) + CC(O)CCC(N)=O: hydrolysis of the C(=O)-O bond | 4.5
CC(=O)OC(C)CCC(N)=O + water (O) → CC(=O)OC(C)CCC(=O)O + ammonia (N): hydrolysis of the C(=O)-N bond | 2.3
CC(=O)OC(C)CCC(N)=O + chlorine (ClCl) → CC(=O)OC(C)C(Cl)CC(N)=O + hydrogen chloride (Cl): chlorination of a saturated carbon | -28.8
COCC1CCC=C1c1cccs1 + nitric acid (O[N+](=O)[O-]) → COCC1CCC=C1c1sccc1[N+](=O)[O-] + water (O): nitration of the aromatic ring with nitric acid | -27.3
COCC1CCC=C1c1cccs1 + hydrogen chloride (Cl) → COCC1CCC(Cl)C1c1cccs1: addition of hydrogen chloride to the C=C bond | -10.1
COCC1CCC=C1c1cccs1 + nitric acid (O[N+](=O)[O-]) → COCC1CCC=C1c1cc([N+](=O)[O-])cs1 + water (O): nitration of the aromatic ring with nitric acid | -28.4
COCC1CCC=C1c1cccs1 + chlorine (ClCl) → COCC1CCC=C1c1ccc(Cl)s1 + hydrogen chloride (Cl): chlorination of the aromatic ring | -25.6
CC(=O)OCC(N)CS + chlorine (ClCl) → CC(=O)OCC(N)(Cl)CS + hydrogen chloride (Cl): chlorination of a saturated carbon | -33.9
CC(=O)OCC(N)CS + methane (C) → ethyl acetate (CCOC(C)=O) + NCCS: exchange of groups with methane | 5.4
CC(=O)OCC(N)CS + water (O) → acetic acid (CC(=O)O) + NC(CO)CS: hydrolysis of the C(=O)-O bond | 2.6
CC(=O)OCC(N)CS + methane (C) → CC(=O)OCC(C)N + methanethiol (CS): exchange of groups with methane | 3.7
CC#CC=C=CBr + chlorine (ClCl) → ClCC#CC=C=CBr + hydrogen chloride (Cl): chlorination of a saturated carbon | -23.5
CC#CC=C=CBr + methane (C) → C#CC=C=CBr + ethane (CC): exchange of groups with methane | 7.7
CC#CC=C=CBr + methane (C) → propyne (C#CC) + CC=C=CBr: exchange of groups with methane | 5.5
CC#CC=C=CBr + hydrogen bromide (Br) → CC#CCC(Br)=CBr: addition of hydrogen bromide to the C=C bond | -25.8
C=Cc1cccc(OCS)c1 + hydrogen chloride (Cl) → CC(Cl)c1cccc(OCS)c1: addition of hydrogen chloride to the C=C bond | -14.6
C=Cc1cccc(OCS)c1 + methane (C) → ethylene (C=C) + Cc1cccc(OCS)c1: exchange of groups with methane | 7.0
C=Cc1cccc(OCS)c1 + hydrogen bromide (Br) → CC(Br)c1cccc(OCS)c1: addition of hydrogen bromide to the C=C bond | -16.1
C=Cc1cccc(OCS)c1 + nitric acid (O[N+](=O)[O-]) → C=Cc1cc(OCS)ccc1[N+](=O)[O-] + water (O): nitration of the aromatic ring with nitric acid | -27.3
OCCc1nnco1 + methane (C) → CCc1nnco1 + methanol (CO): exchange of groups with methane | 7.9
OCCc1nnco1 + chlorine (ClCl) → OC(Cl)Cc1nnco1 + hydrogen chloride (Cl): chlorination of a saturated carbon | -32.9
OCCc1nnco1 → O=CCc1nnco1 + hydrogen ([H][H]): loss of hydrogen from the alcohol | 21.9
OCCc1nnco1 + chlorine (ClCl) → OCC(Cl)c1nnco1 + hydrogen chloride (Cl): chlorination of a saturated carbon | -26.0
N#Cc1ccc(CPC2CCC2)cc1 + nitric acid (O[N+](=O)[O-]) → N#Cc1ccc(CPC2CCC2)c([N+](=O)[O-])c1 + water (O): nitration of the aromatic ring with nitric acid | -25.8
N#Cc1ccc(CPC2CCC2)cc1 + water (O) → NC(=O)c1ccc(CPC2CCC2)cc1: addition of water to the C≡N bond | -17.3
N#Cc1ccc(CPC2CCC2)cc1 + chlorine (ClCl) → N#Cc1ccc(CPC2CCC2)cc1Cl + hydrogen chloride (Cl): chlorination of the aromatic ring | -27.6
N#Cc1ccc(CPC2CCC2)cc1 + chlorine (ClCl) → N#Cc1ccc(CPC2CCC2)c(Cl)c1 + hydrogen chloride (Cl): chlorination of the aromatic ring | -28.8
COc1nc(-c2ccccc2)cc(C(C)(C)C)n1 + nitric acid (O[N+](=O)[O-]) → COc1nc(-c2cccc([N+](=O)[O-])c2)cc(C(C)(C)C)n1 + water (O): nitration of the aromatic ring with nitric acid | -30.3
COc1nc(-c2ccccc2)cc(C(C)(C)C)n1 + chlorine (ClCl) → CC(C)(C)c1cc(-c2ccccc2)nc(OCCl)n1 + hydrogen chloride (Cl): chlorination of a saturated carbon | -29.8
COc1nc(-c2ccccc2)cc(C(C)(C)C)n1 + chlorine (ClCl) → COc1nc(-c2cccc(Cl)c2)cc(C(C)(C)C)n1 + hydrogen chloride (Cl): chlorination of the aromatic ring | -29.3
COc1nc(-c2ccccc2)cc(C(C)(C)C)n1 + nitric acid (O[N+](=O)[O-]) → COc1nc(-c2ccc([N+](=O)[O-])cc2)cc(C(C)(C)C)n1 + water (O): nitration of the aromatic ring with nitric acid | -30.3
COCC#CCC(C)C + methane (C) → methoxymethylacetylene (C#CCOC) + CCC(C)C: exchange of groups with methane | 7.9
COCC#CCC(C)C + hydrogen ([H][H]) → COCC=CCC(C)C: hydrogenation of the C#C bond to C=C | -40.0
COCC#CCC(C)C + chlorine (ClCl) → COC(Cl)C#CCC(C)C + hydrogen chloride (Cl): chlorination of a saturated carbon | -31.3
COCC#CCC(C)C + chlorine (ClCl) → COCC#CCC(C)(C)Cl + hydrogen chloride (Cl): chlorination of a saturated carbon | -33.4
CSCC#CCC#N + chlorine (ClCl) → CSCC#CC(Cl)C#N + hydrogen chloride (Cl): chlorination of a saturated carbon | -20.6
CSCC#CCC#N + hydrogen ([H][H]) → CSCC=CCC#N: hydrogenation of the C#C bond to C=C | -44.0
CSCC#CCC#N + methane (C) → CC#CCSC + acetonitrile (CC#N): exchange of groups with methane | -3.0
CSCC#CCC#N + hydrogen peroxide (OO) → CS(=O)CC#CCC#N + water (O): oxidation of the sulfur atom with hydrogen peroxide | -52.5
CC(=O)NCNC(=O)C[N+](=O)[O-] + water (O) → acetic acid (CC(=O)O) + NCNC(=O)C[N+](=O)[O-]: hydrolysis of the C(=O)-N bond | 5.3
CC(=O)NCNC(=O)C[N+](=O)[O-] + chlorine (ClCl) → CC(=O)NCNC(=O)C(Cl)[N+](=O)[O-] + hydrogen chloride (Cl): chlorination of a saturated carbon | -22.6
CC(=O)NCNC(=O)C[N+](=O)[O-] + 3 hydrogen ([H][H]) → CC(=O)NCNC(=O)CN + 2 water (O): reduction of the nitro group with hydrogen | -108.3
CSCN(C)C + chlorine (ClCl) → CN(C)CSCCl + hydrogen chloride (Cl): chlorination of a saturated carbon | -28.4
CSCN(C)C + chlorine (ClCl) → CSCN(C)CCl + hydrogen chloride (Cl): chlorination of a saturated carbon | -34.2
CSCN(C)C + hydrogen peroxide (OO) → CN(C)CS(C)=O + water (O): oxidation of the sulfur atom with hydrogen peroxide | -50.7